**Calculated conformers (isolated molecules, atoms numbered as in the SMILES, hydrogens last, machine-learned potential, ±0.4 kJ/mol)**

**CC(C)(C)[C@H]1C[C@H]2C[C@@]([N+](=O)[O-])(S(C)(=O)=O)[C@@H]2CN1**

conformer: shape | energy above the lowest (kJ/mol)
1: C1-C2-C5-C6 -62°; C8-C9-N10-O11 16°; C8-C9-S13-C14 157°; C2 on C5 equatorial; C8 on C7 equatorial; C9 on C17 equatorial | 0.00
2: C1-C2-C5-C6 59°; C8-C9-N10-O11 -129°; C8-C9-S13-C14 -60°; C2 on C5 equatorial; C8 on C7 equatorial; C9 on C17 equatorial | 4.32
3: C1-C2-C5-C6 58°; C8-C9-N10-O11 21°; C8-C9-S13-C14 26°; C2 on C5 equatorial; C8 on C7 equatorial; C9 on C17 equatorial | 23.01
4: C1-C2-C5-C6 54°; C8-C9-N10-O11 -168°; C8-C9-S13-C14 161° | 24.33

**Sc1ccc(Br)o1**

conformer: shape; energy above the lowest (kJ/mol)
1: H8-S1-C2-C3 110°; 0.00
2: H8-S1-C2-C3 0°; 9.30